Conformers, calculated (gas phase, atoms numbered as in the SMILES, hydrogens last, ±0.1 kcal/mol)

**CC(=O)OC[C@H](Br)OC(F)(F)F**

conformer,shape,ΔE (kcal/mol)
1,C1-C2-O4-C5 -180°; C2-O4-C5-C6 76°; O4-C5-C6-Br7 -179°; C5-C6-O8-C9 -138°; C6-O8-C9-F10 63°,0.00
2,C1-C2-O4-C5 -179°; C2-O4-C5-C6 -71°; O4-C5-C6-Br7 -52°; C5-C6-O8-C9 -143°; C6-O8-C9-F10 -178°,1.25
3,C1-C2-O4-C5 179°; C2-O4-C5-C6 -178°; O4-C5-C6-Br7 -172°; C5-C6-O8-C9 -146°; C6-O8-C9-F10 -179°,1.32
4,C1-C2-O4-C5 175°; C2-O4-C5-C6 -109°; O4-C5-C6-Br7 -173°; C5-C6-O8-C9 -144°; C6-O8-C9-F10 -178°,1.38
5,C1-C2-O4-C5 179°; C2-O4-C5-C6 -179°; O4-C5-C6-Br7 62°; C5-C6-O8-C9 -143°; C6-O8-C9-F10 -178°,2.73

**CC[C@H]1CCSN1**

conformer,shape,ΔE (kcal/mol)
1,C1-C2-C3-C4 175°,0.00
2,C1-C2-C3-C4 62°,0.19
3,C1-C2-C3-C4 180°,0.35
4,C1-C2-C3-C4 174°,0.96
5,C1-C2-C3-C4 67°,1.12

**Nc1cc(C(=O)c2nnc(F)o2)c(O)cc1CCO**

conformer,shape,ΔE (kcal/mol)
1,H20-N1-C2-C3 -11°; C3-C4-C5-O6 -178°; C4-C5-C7-N8 15°; C4-C13-O14-H23 -1°; C15-C16-C17-C18 93°; hydrogen bond N1-H···O19 2.08 Å; hydrogen bond O14-H···O6 1.72 Å,0.00
2,H20-N1-C2-C3 -19°; C3-C4-C5-O6 -178°; C4-C5-C7-N8 7°; C4-C13-O14-H23 -1°; C15-C16-C17-C18 -101°; hydrogen bond O14-H···O6 1.71 Å,2.47
3,H20-N1-C2-C3 139°; C3-C4-C5-O6 178°; C4-C5-C7-N8 -13°; C4-C13-O14-H23 1°; C15-C16-C17-C18 -95°; hydrogen bond O14-H···O6 1.72 Å,3.09
4,H20-N1-C2-C3 145°; C3-C4-C5-O6 178°; C4-C5-C7-N8 -13°; C4-C13-O14-H23 1°; C15-C16-C17-C18 2°; hydrogen bond O14-H···O6 1.71 Å,3.45
5,H20-N1-C2-C3 19°; C3-C4-C5-O6 178°; C4-C5-C7-N8 -11°; C4-C13-O14-H23 1°; C15-C16-C17-C18 4°; hydrogen bond O14-H···O6 1.71 Å,3.64